Geometry and vibrations (computed, isolated molecules, Å, at the energy minimum)

C[Si](C)(C)[C@H]1CNCN(CSc2ccccc2)[C@@H]2CCO[C@@H]12, C17H28N2OSSi:

Vibrational wavenumbers, cm⁻¹: 11, 26, 37, 44, 57, 92, 97, 106, 124, 134, 140, 160, 165, 172, 184, 187, 209, 216, 229, 233, 274, 285, 299, 336, 346, 386, 408, 417, 433, 464, 494, 508, 523, 582, 614, 620, 624, 657, 666, 678, 687, 694, 703, 704, 712, 734, 756, 764, 774, 854, 855, 856, 865, 879, 888, 896, 928, 930, 950, 962, 988, 996, 1005, 1016, 1017, 1034, 1044, 1076, 1094, 1099, 1106, 1115, 1119, 1140, 1172, 1174, 1190, 1196, 1204, 1215, 1229, 1255, 1280, 1282, 1284, 1292, 1298, 1302, 1305, 1316, 1326, 1343, 1346, 1348, 1369, 1384, 1392, 1398, 1414, 1434, 1456, 1461, 1464, 1467, 1468, 1473, 1474, 1480, 1493, 1500, 1505, 1509, 1513, 1541, 1621, 1632, 2971, 2983, 2991, 3000, 3022, 3022, 3025, 3028, 3030, 3048, 3066, 3075, 3080, 3081, 3098, 3099, 3102, 3109, 3116, 3123, 3141, 3147, 3178, 3183, 3192, 3199, 3209, 3544
Zero-point energy: 1125.3 kJ/mol
Entropy at 298.15 K (vibrations below 60 cm^-1 counted as 60): 676.8 J/(mol K)
Rotational constants (GHz): 0.427, 0.143, 0.126

50
C17H28N2OSSi
N -1.514 -0.705 -0.873
C 3.348 2.699 -2.373
C -1.590 -1.240 3.420
N 0.571 -2.008 -0.890
H 2.638 3.187 0.826
C -2.608 -1.339 2.472
H 3.877 2.135 -3.144
C 1.629 -1.021 -0.720
H -1.006 -0.332 3.476
H 2.518 3.219 -2.846
C 0.222 0.635 -2.064
C -2.816 -0.669 -0.268
H -0.476 0.941 -0.024
C -1.325 -2.304 4.276
C 4.263 0.722 -0.292
O 0.304 2.005 -2.476
H 0.420 -2.245 -1.861
C -0.878 0.605 -0.992
H -3.492 -0.059 -0.859
H -2.442 1.199 -2.326
H 4.044 3.436 -1.969
H -2.494 2.085 -0.790
H -1.266 -2.621 -0.161
S -2.959 0.052 1.433
H -1.311 3.156 -3.045
C 1.916 2.519 0.351
H -4.180 -2.577 1.689
H 1.548 -0.677 0.316
C -3.081 -3.579 3.237
H -3.668 -4.484 3.168
C -0.901 2.695 -2.146
C 1.631 0.174 -1.687
H -3.215 -1.681 -0.222
C -1.835 1.660 -1.545
H 2.593 -1.527 -0.793
H 2.112 -0.154 -2.616
C -3.364 -2.510 2.395
Si 2.750 1.559 -1.023
H 4.020 0.094 0.566
H 4.767 0.096 -1.031
H 4.979 1.475 0.042
H 1.526 1.858 1.128
H -1.850 -4.308 4.839
H -0.412 -1.410 0.798
H -0.160 0.038 -2.901
H -0.536 -2.217 5.009
C -2.063 -3.479 4.180
C -0.664 -1.713 -0.226
H 1.092 3.127 -0.021
H -0.662 3.486 -1.432

C[Si](C)(C)[C@H]1CNCN[C@@H]1C(=O)O, C8H18N2O2Si:

Vibrational wavenumbers, cm⁻¹: 44, 58, 83, 113, 120, 151, 160, 176, 186, 197, 200, 217, 229, 274, 299, 331, 361, 377, 443, 523, 584, 590, 635, 655, 683, 700, 701, 731, 760, 769, 776, 790, 833, 864, 867, 883, 891, 920, 982, 999, 1042, 1072, 1112, 1139, 1159, 1190, 1204, 1243, 1288, 1289, 1296, 1304, 1344, 1353, 1367, 1370, 1396, 1399, 1458, 1462, 1465, 1471, 1474, 1482, 1483, 1487, 1496, 1507, 1818, 2991, 3013, 3025, 3025, 3027, 3044, 3061, 3096, 3103, 3105, 3106, 3113, 3116, 3117, 3125, 3505, 3508, 3771
Zero-point energy: 694.9 kJ/mol
Entropy at 298.15 K (vibrations below 60 cm^-1 counted as 60): 519.2 J/(mol K)
Rotational constants (GHz): 0.828, 0.637, 0.440

31
C8H18N2O2Si
H 0.187 -1.362 -2.417
H -0.355 0.193 1.464
H 0.814 -3.602 0.337
H 1.809 -2.034 -2.252
H 3.243 -0.199 0.338
H -2.384 1.724 0.877
H -0.976 0.737 -1.469
H -0.117 2.822 1.730
Si 0.987 -1.180 -0.083
N 0.128 2.846 0.747
C 0.844 1.622 0.400
C -1.081 2.990 -0.045
C 2.677 -1.054 0.710
H 3.257 -1.953 0.492
H -1.629 3.864 0.300
H -0.017 -2.700 1.600
H -0.776 3.166 -1.079
O -2.373 -1.356 -1.257
H 1.590 -0.289 -2.325
H 1.694 1.521 1.073
N -1.987 1.849 -0.048
O -2.913 -0.590 0.777
C -1.277 0.628 -0.425
H -0.783 -2.929 0.022
H 2.605 -0.964 1.795
H 1.250 1.761 -0.608
C 0.166 -2.745 0.525
C -0.020 0.347 0.430
C -2.235 -0.535 -0.389
C 1.158 -1.215 -1.942
H -3.488 -1.363 0.721

C[Si](C)(C)[C@H]1CNCS[C@H]1OC(F)(F)F, C8H16F3NOSSi:

Vibrational wavenumbers, cm⁻¹: 30, 38, 62, 84, 100, 113, 148, 155, 159, 162, 174, 190, 196, 208, 225, 261, 305, 328, 348, 395, 433, 483, 500, 537, 626, 631, 637, 671, 681, 691, 700, 706, 722, 753, 774, 785, 828, 861, 863, 867, 889, 899, 924, 1001, 1023, 1076, 1105, 1155, 1174, 1185, 1220, 1267, 1280, 1291, 1292, 1298, 1302, 1315, 1325, 1366, 1372, 1398, 1459, 1459, 1463, 1471, 1473, 1474, 1479, 1494, 1505, 3004, 3026, 3029, 3031, 3046, 3070, 3086, 3097, 3105, 3107, 3108, 3111, 3124, 3130, 3134, 3514
Zero-point energy: 637.5 kJ/mol
Entropy at 298.15 K (vibrations below 60 cm^-1 counted as 60): 565.9 J/(mol K)
Rotational constants (GHz): 0.543, 0.443, 0.302

31
C8H16F3NOSSi
H 2.429 3.066 0.000
S -1.615 -2.042 1.694
F 0.963 -2.595 -1.585
H 2.656 -1.136 -0.406
H 0.709 3.288 0.290
C -2.943 -0.818 1.364
H 1.622 1.608 -2.561
C 1.552 2.618 0.468
C 2.769 -0.140 0.022
O -0.811 -1.493 -0.820
C -1.487 0.954 0.626
C -0.375 -2.588 -1.452
H 3.631 0.327 -0.457
C -0.179 0.163 0.781
H 1.732 2.584 1.544
H -2.298 0.729 2.485
H 3.001 -0.249 1.083
F -0.903 -2.600 -2.665
H -3.745 -1.079 2.049
Si 1.246 0.910 -0.231
H 0.147 0.260 1.824
H 0.742 0.079 -2.519
H 0.525 -1.887 0.725
H -1.858 0.849 -0.395
F -0.696 -3.725 -0.838
C 0.835 1.055 -2.045
H -3.288 -0.975 0.343
C -0.396 -1.330 0.562
N -2.568 0.557 1.524
H -1.294 2.015 0.789
H -0.102 1.593 -2.199